**Deprotonation enthalpies of C#CCCC(=NC)NC(C)=O (calculated, gas phase, 298.15 K, machine-learned potential, ±2 kJ/mol)**

ion formed: atom | deprotonation enthalpy (kJ/mol)
C#CCCC(=NC)[N-]C(C)=O: N | 1436
C#CCCC(=NC)NC([CH2-])=O: C | 1512
[C-]#CCCC(=NC)NC(C)=O: C | 1541